Bonds broken and formed (calculated, gas phase, 298.15 K, bond dissociation enthalpies in kJ/mol, machine-learned potential, ±2 kJ/mol)

CC(=O)Oc1ccc(Cc2ccccc2)o1 + N (ammonia) → NCc1ccccc1 (aminomethylbenzene) + CC(=O)Oc1ccco1 (2-acetoxyfuran); broken C-C in CC(=O)Oc1ccc(Cc2ccccc2)o1 422, N-H in N (ammonia) 449; formed C-N in NCc1ccccc1 (aminomethylbenzene) 306, C-H in CC(=O)Oc1ccco1 (2-acetoxyfuran) 505; ΔH 871 - 811 = 60 kJ/mol

CC(=O)Oc1ccc(F)o1 + CCl (chloromethane) → C (methane) + CC(=O)Oc1cc(Cl)c(F)o1; broken H-C in CC(=O)Oc1ccc(F)o1 510, C-Cl in CCl (chloromethane) 350; formed H-C in C (methane) 438, C-Cl in CC(=O)Oc1cc(Cl)c(F)o1 421; ΔH 860 - 859 = 1 kJ/mol

CC(=O)Oc1ccc(O)o1 + OO (hydrogen peroxide) → CC(=O)O (acetic acid) + OOc1ccc(O)o1; broken C-O in CC(=O)Oc1ccc(O)o1 204, O-O in OO (hydrogen peroxide) 210; formed C-O in CC(=O)O (acetic acid) 457, O-O in OOc1ccc(O)o1 -12; ΔH 414 - 445 = -31 kJ/mol